**Calculated enthalpies of homolysis of O=C(OCBr)c1cccc(O)c1 (gas phase, 298.15 K, ±2 kJ/mol)**

{"bond": "C-H", "radicals_formed": "O=C(OCBr)c1[c]ccc(O)c1 + [H] (hydrogen atom)", "enthalpy_of_homolysis_kj_per_mol": 481}
{"bond": "C-H", "radicals_formed": "O=C(OCBr)c1[c]c(O)ccc1 + [H] (hydrogen atom)", "enthalpy_of_homolysis_kj_per_mol": 480}
{"bond": "C-H", "radicals_formed": "O=C(OCBr)c1cc[c]c(O)c1 + [H] (hydrogen atom)", "enthalpy_of_homolysis_kj_per_mol": 477}
{"bond": "C-H", "radicals_formed": "O=C(OCBr)c1c[c]cc(O)c1 + [H] (hydrogen atom)", "enthalpy_of_homolysis_kj_per_mol": 474}
{"bond": "C-O", "radicals_formed": "O=C(OCBr)c1c[c]ccc1 + [OH] (hydroxyl radical)", "enthalpy_of_homolysis_kj_per_mol": 462}
{"bond": "C-C", "radicals_formed": "O=[C]OCBr + Oc1c[c]ccc1", "enthalpy_of_homolysis_kj_per_mol": 449}
{"bond": "C-H", "radicals_formed": "O=C(O[CH]Br)c1cccc(O)c1 + [H] (hydrogen atom)", "enthalpy_of_homolysis_kj_per_mol": 408}
{"bond": "C-O", "radicals_formed": "O=[C]c1cccc(O)c1 + [O]CBr", "enthalpy_of_homolysis_kj_per_mol": 398}
{"bond": "O-H", "radicals_formed": "[O]c1cccc(C(=O)OCBr)c1 + [H] (hydrogen atom)", "enthalpy_of_homolysis_kj_per_mol": 369}
{"bond": "C-O", "radicals_formed": "[O]C(=O)c1cccc(O)c1 + [CH2]Br", "enthalpy_of_homolysis_kj_per_mol": 356}
{"bond": "C-Br", "radicals_formed": "[CH2]OC(=O)c1cccc(O)c1 + [Br] (bromine atom)", "enthalpy_of_homolysis_kj_per_mol": 276}